## Calculated enthalpies of homolysis (gas phase, 298.15 K, from a machine-learned potential, ±1.8 kJ/mol)

### CC(=O)NC#[N+][O-]

bond  radicals formed                             enthalpy of homolysis (kJ/mol)
C-N   acetyl radical, C[C]=O + [NH]C#[N+][O-]     291
N-H   CC(=O)[N]C#[N+][O-] + hydrogen atom, [H]    361
C-C   methyl radical, [CH3] + O=[C]NC#[N+][O-]    380
C-N   CC([NH])=O + [C]#[N+][O-]                   381
C-H   [CH2]C(=O)NC#[N+][O-] + hydrogen atom, [H]  413

### O=C1CCCCC1CO

bond  radicals formed                           enthalpy of homolysis (kJ/mol)
C-C   O=C1[CH]CCCC1 + [CH2]O                    337
C-H   O=C1CCCC[C]1CO + hydrogen atom, [H]       378
C-H   O=C1[CH]CCCC1CO + hydrogen atom, [H]      384
C-H   O=C1CCCCC1[CH]O + hydrogen atom, [H]      400
C-O   [CH2]C1CCCCC1=O + hydroxyl radical, [OH]  405
C-H   O=C1C[CH]CCC1CO + hydrogen atom, [H]      414
C-H   O=C1CCC[CH]C1CO + hydrogen atom, [H]      414
C-H   O=C1CC[CH]CC1CO + hydrogen atom, [H]      416
O-H   [O]CC1CCCCC1=O + hydrogen atom, [H]       448

### O=CC(O)C(O)[N+](=O)[O-]

bond  radicals formed                                   enthalpy of homolysis (kJ/mol)
C-N   O=CC(O)[CH]O + O=[N+][O-]                         241
C-C   O=C[CH]O + O=[N+]([O-])[CH]O                      246
C-C   formyl radical, [CH]=O + O=[N+]([O-])C(O)[CH]O    326
C-H   O=C[C](O)C(O)[N+](=O)[O-] + hydrogen atom, [H]    343
C-H   O=CC(O)[C](O)[N+](=O)[O-] + hydrogen atom, [H]    373
C-O   O=C[CH]C(O)[N+](=O)[O-] + hydroxyl radical, [OH]  375
C-H   O=[C]C(O)C(O)[N+](=O)[O-] + hydrogen atom, [H]    388
C-O   O=CC(O)[CH][N+](=O)[O-] + hydroxyl radical, [OH]  413
O-H   [O]C(C=O)C(O)[N+](=O)[O-] + hydrogen atom, [H]    462
O-H   [O]C(C(O)C=O)[N+](=O)[O-] + hydrogen atom, [H]    465

### S=CS

bond  radicals formed                  enthalpy of homolysis (kJ/mol)
C-S   [CH]=S + sulfanyl radical, [SH]  316
S-H   [S]C=S + hydrogen atom, [H]      336
C-H   S=[C]S + hydrogen atom, [H]      370

### C#CCCP

bond  radicals formed                 enthalpy of homolysis (kJ/mol)
C-P   C#CC[CH2] + [PH2]               299
C-C   C#C[CH2] + [CH2]P               311
P-H   C#CCC[PH] + hydrogen atom, [H]  343
C-H   C#C[CH]CP + hydrogen atom, [H]  366
C-H   C#CC[CH]P + hydrogen atom, [H]  407
C-C   [C]#C + [CH2]CP                 515
C-H   [C]#CCCP + hydrogen atom, [H]   558

### FCCC=S

bond  radicals formed                 enthalpy of homolysis (kJ/mol)
C-C   [CH2]F + [CH2]C=S               299
C-H   FC[CH]C=S + hydrogen atom, [H]  335
C-C   [CH2]CF + [CH]=S                355
C-H   FCC[C]=S + hydrogen atom, [H]   384
C-H   F[CH]CC=S + hydrogen atom, [H]  415
C-F   fluorine atom, [F] + [CH2]CC=S  470